# Bond strengths (calculated, isolated molecules, 298.15 K, ±0.02 eV)

## CCCSC(=O)CS

bond	radicals formed	bond dissociation enthalpy (eV)
C-H	[CH2]CCSC(=O)CS + [H]	4.416
C-H	C[CH]CSC(=O)CS + [H]	4.245
C-H	CC[CH]SC(=O)CS + [H]	4.138
C-C	[CH3] + [CH2]CSC(=O)CS	3.873
S-H	CCCSC(=O)C[S] + [H]	3.809
C-C	[CH2]C + [CH2]SC(=O)CS	3.649
C-H	CCCSC(=O)[CH]S + [H]	3.594
C-S	CCC[S] + O=[C]CS	3.291
C-S	[CH2]CC + O=C([S])CS	3.264
C-C	CCCS[C]=O + [CH2]S	3.261
C-S	[CH2]C(=O)SCCC + [SH]	2.969

## COCCSC(=O)CS

bond	radicals formed	bond dissociation enthalpy (eV)
C-H	[CH2]OCCSC(=O)CS + [H]	4.187
C-H	COC[CH]SC(=O)CS + [H]	4.159
C-H	CO[CH]CSC(=O)CS + [H]	4.042
S-H	COCCSC(=O)C[S] + [H]	3.811
C-O	C[O] + [CH2]CSC(=O)CS	3.691
C-O	[CH3] + [O]CCSC(=O)CS	3.647
C-H	COCCSC(=O)[CH]S + [H]	3.581
C-C	[CH2]OC + [CH2]SC(=O)CS	3.533
C-S	COCC[S] + O=[C]CS	3.283
C-C	COCCS[C]=O + [CH2]S	3.277
C-S	[CH2]COC + O=C([S])CS	3.275
C-S	[CH2]C(=O)SCCOC + [SH]	2.972

## COCSC(C)=O

bond	radicals formed	bond dissociation enthalpy (eV)
C-H	[CH2]OCSC(C)=O + [H]	4.218
C-H	[CH2]C(=O)SCOC + [H]	4.210
C-H	CO[CH]SC(C)=O + [H]	4.118
C-O	[CH3] + CC(=O)SC[O]	3.679
C-C	COCS[C]=O + [CH3]	3.602
C-O	C[O] + [CH2]SC(C)=O	3.462
C-S	COC[S] + C[C]=O	3.240
C-S	[CH2]OC + CC(=O)[S]	3.224

## CS(=O)CSC(=O)CN

bond	radicals formed	bond dissociation enthalpy (eV)
C-H	[CH2]S(=O)CSC(=O)CN + [H]	4.432
N-H	CS(=O)CSC(=O)C[NH] + [H]	4.390
C-H	CS(=O)[CH]SC(=O)CN + [H]	4.104
C-N	[CH2]C(=O)SCS(C)=O + [NH2]	3.507
C-H	CS(=O)CSC(=O)[CH]N + [H]	3.375
C-C	CS(=O)CS[C]=O + [CH2]N	3.320
C-S	[CH2]S(C)=O + NCC(=O)[S]	3.252
C-S	CS(=O)C[S] + NC[C]=O	3.236
C-S	[CH3] + NCC(=O)SC[S]=O	2.379
C-S	C[S]=O + [CH2]SC(=O)CN	2.047

## CSC(=O)CC#N

bond	radicals formed	bond dissociation enthalpy (eV)
C-C	[CH2]C(=O)SC + [C]#N	4.816
C-H	[CH2]SC(=O)CC#N + [H]	4.175
C-H	CSC(=O)[CH]C#N + [H]	3.865
C-S	[CH3] + N#CCC(=O)[S]	3.350
C-S	C[S] + N#CC[C]=O	3.273
C-C	CS[C]=O + [CH2]C#N	3.106

## CSC(=O)CC(F)F

bond	radicals formed	bond dissociation enthalpy (eV)
C-F	CSC(=O)C[CH]F + [F]	5.251
C-H	CSC(=O)C[C](F)F + [H]	4.456
C-H	CSC(=O)[CH]C(F)F + [H]	4.206
C-H	[CH2]SC(=O)CC(F)F + [H]	4.163
C-C	[CH2]C(=O)SC + F[CH]F	3.863
C-C	CS[C]=O + [CH2]C(F)F	3.619
C-S	[CH3] + O=C([S])CC(F)F	3.415
C-S	C[S] + O=[C]CC(F)F	3.309

## CSC(=O)CC1CC1

bond	radicals formed	bond dissociation enthalpy (eV)
C-H	CSC(=O)CC1[CH]C1 + [H]	4.715
C-H	CSC(=O)C[C]1CC1 + [H]	4.611
C-H	[CH2]SC(=O)CC1CC1 + [H]	4.143
C-C	[CH2]C(=O)SC + [CH]1CC1	4.057
C-H	CSC(=O)[CH]C1CC1 + [H]	3.853
C-C	CS[C]=O + [CH2]C1CC1	3.472
C-S	[CH3] + O=C([S])CC1CC1	3.376
C-S	C[S] + O=[C]CC1CC1	3.260